Bond strengths, computed (gas phase, 298.15 K, ±0.5 kcal/mol):

**O=[N+]([O-])c1cc[nH]n1**

{"bond": "C-H", "radicals_formed": "O=[N+]([O-])c1[c]c[nH]n1 + [H]", "bond_dissociation_enthalpy_kcal_per_mol": 123.2}
{"bond": "C-H", "radicals_formed": "O=[N+]([O-])c1c[c][nH]n1 + [H]", "bond_dissociation_enthalpy_kcal_per_mol": 120.2}
{"bond": "N-H", "radicals_formed": "O=[N+]([O-])C1=N[N]C=C1 + [H]", "bond_dissociation_enthalpy_kcal_per_mol": 113.8}
{"bond": "C-N", "radicals_formed": "O=[N+][O-] + [c]1cc[nH]n1", "bond_dissociation_enthalpy_kcal_per_mol": 74.1}

**O=[N+]([O-])c1ccn[nH]1**

{"bond": "C-H", "radicals_formed": "O=[N+]([O-])c1[c]cn[nH]1 + [H]", "bond_dissociation_enthalpy_kcal_per_mol": 122.5}
{"bond": "C-H", "radicals_formed": "O=[N+]([O-])c1c[c]n[nH]1 + [H]", "bond_dissociation_enthalpy_kcal_per_mol": 118.4}
{"bond": "N-H", "radicals_formed": "O=[N+]([O-])C1=CC=N[N]1 + [H]", "bond_dissociation_enthalpy_kcal_per_mol": 113.1}
{"bond": "C-N", "radicals_formed": "O=[N+][O-] + [c]1ccn[nH]1", "bond_dissociation_enthalpy_kcal_per_mol": 76.3}

**OB(O)c1cc(Br)n[nH]1**

{"bond": "B-O", "radicals_formed": "[OH] + O[B]c1cc(Br)n[nH]1", "bond_dissociation_enthalpy_kcal_per_mol": 149.5}
{"bond": "C-B", "radicals_formed": "O[B]O + Brc1c[c][nH]n1", "bond_dissociation_enthalpy_kcal_per_mol": 128.4}
{"bond": "C-H", "radicals_formed": "OB(O)c1[c]c(Br)n[nH]1 + [H]", "bond_dissociation_enthalpy_kcal_per_mol": 120.9}
{"bond": "O-H", "radicals_formed": "[O]B(O)c1cc(Br)n[nH]1 + [H]", "bond_dissociation_enthalpy_kcal_per_mol": 117.3}
{"bond": "N-H", "radicals_formed": "OB(O)C1=CC(Br)=N[N]1 + [H]", "bond_dissociation_enthalpy_kcal_per_mol": 105.3}
{"bond": "C-Br", "radicals_formed": "OB(O)c1c[c]n[nH]1 + [Br]", "bond_dissociation_enthalpy_kcal_per_mol": 85.0}

**OB(O)c1cc(C2CO2)[nH]n1**

{"bond": "B-O", "radicals_formed": "[OH] + O[B]c1cc(C2CO2)[nH]n1", "bond_dissociation_enthalpy_kcal_per_mol": 151.8}
{"bond": "C-B", "radicals_formed": "O[B]O + [c]1cc(C2CO2)[nH]n1", "bond_dissociation_enthalpy_kcal_per_mol": 126.4}
{"bond": "C-H", "radicals_formed": "OB(O)c1[c]c(C2CO2)[nH]n1 + [H]", "bond_dissociation_enthalpy_kcal_per_mol": 121.0}
{"bond": "O-H", "radicals_formed": "[O]B(O)c1cc(C2CO2)[nH]n1 + [H]", "bond_dissociation_enthalpy_kcal_per_mol": 117.4}
{"bond": "C-C", "radicals_formed": "OB(O)c1c[c][nH]n1 + [CH]1CO1", "bond_dissociation_enthalpy_kcal_per_mol": 117.0}
{"bond": "N-H", "radicals_formed": "OB(O)C1=N[N]C(C2CO2)=C1 + [H]", "bond_dissociation_enthalpy_kcal_per_mol": 106.4}
{"bond": "C-H", "radicals_formed": "OB(O)c1cc(C2[CH]O2)[nH]n1 + [H]", "bond_dissociation_enthalpy_kcal_per_mol": 104.0}
{"bond": "C-H", "radicals_formed": "OB(O)c1cc([C]2CO2)[nH]n1 + [H]", "bond_dissociation_enthalpy_kcal_per_mol": 99.0}

**OB(O)c1cc(O)n[nH]1**

{"bond": "B-O", "radicals_formed": "[OH] + O[B]c1cc(O)n[nH]1", "bond_dissociation_enthalpy_kcal_per_mol": 149.6}
{"bond": "C-B", "radicals_formed": "O[B]O + Oc1c[c][nH]n1", "bond_dissociation_enthalpy_kcal_per_mol": 128.0}
{"bond": "C-H", "radicals_formed": "OB(O)c1[c]c(O)n[nH]1 + [H]", "bond_dissociation_enthalpy_kcal_per_mol": 120.8}
{"bond": "C-O", "radicals_formed": "OB(O)c1c[c]n[nH]1 + [OH]", "bond_dissociation_enthalpy_kcal_per_mol": 117.5}
{"bond": "O-H", "radicals_formed": "[O]B(O)c1cc(O)n[nH]1 + [H]", "bond_dissociation_enthalpy_kcal_per_mol": 117.2}
{"bond": "N-H", "radicals_formed": "OB(O)C1=CC(O)=N[N]1 + [H]", "bond_dissociation_enthalpy_kcal_per_mol": 98.5}
{"bond": "O-H", "radicals_formed": "[O]c1cc(B(O)O)[nH]n1 + [H]", "bond_dissociation_enthalpy_kcal_per_mol": 88.0}

**OB(O)c1cc[nH]n1**

{"bond": "B-O", "radicals_formed": "[OH] + O[B]c1cc[nH]n1", "bond_dissociation_enthalpy_kcal_per_mol": 151.7}
{"bond": "C-B", "radicals_formed": "O[B]O + [c]1cc[nH]n1", "bond_dissociation_enthalpy_kcal_per_mol": 126.3}
{"bond": "C-H", "radicals_formed": "OB(O)c1[c]c[nH]n1 + [H]", "bond_dissociation_enthalpy_kcal_per_mol": 121.0}
{"bond": "C-H", "radicals_formed": "OB(O)c1c[c][nH]n1 + [H]", "bond_dissociation_enthalpy_kcal_per_mol": 119.6}
{"bond": "O-H", "radicals_formed": "[O]B(O)c1cc[nH]n1 + [H]", "bond_dissociation_enthalpy_kcal_per_mol": 117.3}
{"bond": "N-H", "radicals_formed": "OB(O)C1=N[N]C=C1 + [H]", "bond_dissociation_enthalpy_kcal_per_mol": 108.9}

**OB(O)c1ccn[nH]1**

{"bond": "B-O", "radicals_formed": "[OH] + O[B]c1ccn[nH]1", "bond_dissociation_enthalpy_kcal_per_mol": 149.4}
{"bond": "C-B", "radicals_formed": "O[B]O + [c]1ccn[nH]1", "bond_dissociation_enthalpy_kcal_per_mol": 128.5}
{"bond": "C-H", "radicals_formed": "OB(O)c1[c]cn[nH]1 + [H]", "bond_dissociation_enthalpy_kcal_per_mol": 119.5}
{"bond": "C-H", "radicals_formed": "OB(O)c1c[c]n[nH]1 + [H]", "bond_dissociation_enthalpy_kcal_per_mol": 117.8}
{"bond": "O-H", "radicals_formed": "[O]B(O)c1ccn[nH]1 + [H]", "bond_dissociation_enthalpy_kcal_per_mol": 117.0}
{"bond": "N-H", "radicals_formed": "OB(O)C1=CC=N[N]1 + [H]", "bond_dissociation_enthalpy_kcal_per_mol": 108.9}

**OCCc1cc(S)[nH]n1**

{"bond": "C-H", "radicals_formed": "OCCc1[c]c(S)[nH]n1 + [H]", "bond_dissociation_enthalpy_kcal_per_mol": 121.2}
{"bond": "C-C", "radicals_formed": "[CH2]CO + Sc1c[c]n[nH]1", "bond_dissociation_enthalpy_kcal_per_mol": 111.1}
{"bond": "O-H", "radicals_formed": "[O]CCc1cc(S)[nH]n1 + [H]", "bond_dissociation_enthalpy_kcal_per_mol": 106.7}
{"bond": "N-H", "radicals_formed": "OCCC1=N[N]C(S)=C1 + [H]", "bond_dissociation_enthalpy_kcal_per_mol": 97.0}
{"bond": "C-O", "radicals_formed": "[OH] + [CH2]Cc1cc(S)[nH]n1", "bond_dissociation_enthalpy_kcal_per_mol": 96.8}
{"bond": "C-H", "radicals_formed": "O[CH]Cc1cc(S)[nH]n1 + [H]", "bond_dissociation_enthalpy_kcal_per_mol": 94.6}
{"bond": "C-S", "radicals_formed": "OCCc1c[c][nH]n1 + [SH]", "bond_dissociation_enthalpy_kcal_per_mol": 94.3}
{"bond": "C-H", "radicals_formed": "OC[CH]c1cc(S)[nH]n1 + [H]", "bond_dissociation_enthalpy_kcal_per_mol": 91.3}
{"bond": "C-C", "radicals_formed": "[CH2]O + [CH2]c1cc(S)[nH]n1", "bond_dissociation_enthalpy_kcal_per_mol": 79.1}
{"bond": "S-H", "radicals_formed": "OCCc1cc([S])[nH]n1 + [H]", "bond_dissociation_enthalpy_kcal_per_mol": 76.3}